A relaxed molecule: calculated positions (Å); atoms in the order of the SMILES, hydrogens last

FC(F)(F)[C@@H]1CC[C@H]1C(F)(F)F

atom  x (Å)   y (Å)   z (Å)
F1    -0.876  0.563   2.353
C2    -0.547  -0.635  1.847
F3    0.197   -1.259  2.769
F4    -1.679  -1.327  1.706
C5    0.200   -0.510  0.553
C6    1.475   0.361   0.549
C7    1.042   0.916   -0.826
C8    -0.388  0.415   -0.532
C9    -1.141  -0.222  -1.662
F10   -1.373  0.663   -2.640
F11   -0.460  -1.241  -2.207
F12   -2.322  -0.704  -1.266
H13   0.386   -1.511  0.170
H14   2.423   -0.163  0.608
H15   1.430   1.123   1.325
H16   1.490   0.358   -1.645
H17   1.160   1.980   -1.003
H18   -1.016  1.192   -0.101

Bonds of each atom but hydrogen, with their lengths:
F1: C2 1.341
C2: F1 1.341, F3 1.339, F4 1.334, C5 1.499
F3: C2 1.339
F4: C2 1.334
C5: C2 1.499, C6 1.544, C8 1.542, H13 1.088
C6: C5 1.544, C7 1.545, H14 1.085, H15 1.089
C7: C6 1.545, C8 1.543, H16 1.088, H17 1.085
C8: C5 1.542, C7 1.543, C9 1.500, H18 1.088
C9: C8 1.500, F10 1.339, F11 1.341, F12 1.336
F10: C9 1.339
F11: C9 1.341
F12: C9 1.336

Angles: F1–C2–F3 107°, F1–C2–F4 107°, F1–C2–C5 112°, F3–C2–F4 108°, F3–C2–C5 111°, F4–C2–C5 112°, C2–C5–C6 117°, C2–C5–C8 118°, C6–C5–C8 89°, C5–C6–C7 88°, C6–C7–C8 88°, C5–C8–C7 89°, C5–C8–C9 118°, C7–C8–C9 117°, C8–C9–F10 111°, C8–C9–F11 112°, C8–C9–F12 112°, F10–C9–F11 107°, F10–C9–F12 108°, F11–C9–F12 107°